Reaction enthalpies from bond strengths (computed, gas phase, 298.15 K, bond dissociation enthalpies in kJ/mol, ±3 kJ/mol):

CC(=O)OC(=O)Cc1ccc(C#N)cc1 + F -> CC(=O)OC(=O)Cc1ccc(F)cc1 + C#N; broken C-C in CC(=O)OC(=O)Cc1ccc(C#N)cc1 558, F-H in F 570; formed C-F in CC(=O)OC(=O)Cc1ccc(F)cc1 529, C-H in C#N 528; ΔH 1128 - 1057 = 71 kJ/mol

CC(=O)OC(=O)Cc1ccc(Cl)cc1 + ClCl -> CC(=O)OC(=O)C(Cl)c1ccc(Cl)cc1 + Cl; broken C-H in CC(=O)OC(=O)Cc1ccc(Cl)cc1 355, Cl-Cl in ClCl 242; formed C-Cl in CC(=O)OC(=O)C(Cl)c1ccc(Cl)cc1 266, H-Cl in Cl 431; ΔH 597 - 697 = -100 kJ/mol

CC(=O)OC(=O)Cc1ccc([N+](=O)[O-])cc1 + C -> CC + O=COC(=O)Cc1ccc([N+](=O)[O-])cc1; broken C-C in CC(=O)OC(=O)Cc1ccc([N+](=O)[O-])cc1 387, C-H in C 438; formed C-C in CC 377, C-H in O=COC(=O)Cc1ccc([N+](=O)[O-])cc1 410; ΔH 825 - 787 = 38 kJ/mol

CC(=O)OC(=O)Cc1ccccc1 + CCl -> CC(=O)OC(=O)Cc1ccc(C)cc1 + Cl; broken C-H in CC(=O)OC(=O)Cc1ccccc1 473, C-Cl in CCl 350; formed C-C in CC(=O)OC(=O)Cc1ccc(C)cc1 434, H-Cl in Cl 431; ΔH 823 - 865 = -42 kJ/mol

CC(=O)OC(=O)Cc1ccco1 + ClCl -> O=C(CCl)OC(=O)Cc1ccco1 + Cl; broken C-H in CC(=O)OC(=O)Cc1ccco1 420, Cl-Cl in ClCl 242; formed C-Cl in O=C(CCl)OC(=O)Cc1ccco1 327, H-Cl in Cl 431; ΔH 662 - 758 = -96 kJ/mol